Conformers, calculated (isolated molecules, atoms numbered as in the SMILES, hydrogens last, ±0.004 eV)

**C#CC[C@](O)(C#N)CCl**

| conformer | shape | ΔE (eV) |
| --- | --- | --- |
| 1 | C2-C3-C4-O5 -178°; C3-C4-O5-H13 174°; C3-C4-C8-Cl9 -174° | 0.000 |
| 2 | C2-C3-C4-O5 -65°; C3-C4-O5-H13 172°; C3-C4-C8-Cl9 -177° | 0.028 |
| 3 | C2-C3-C4-O5 179°; C3-C4-O5-H13 77°; C3-C4-C8-Cl9 -65° | 0.037 |
| 4 | C2-C3-C4-O5 -56°; C3-C4-O5-H13 44°; C3-C4-C8-Cl9 60° | 0.042 |
| 5 | C2-C3-C4-O5 -180°; C3-C4-O5-H13 -180°; C3-C4-C8-Cl9 -60° | 0.080 |

**CC(C)/C(=N/O)c1nnoc1N**

| conformer | shape | ΔE (eV) |
| --- | --- | --- |
| 1 | C1-C2-C4-N5 -128°; C4-N5-O6-H20 174°; C2-C4-C7-N8 27°; O10-C11-N12-H21 17°; hydrogen bond N12-H···O6 1.95 Å | 0.000 |
| 2 | C1-C2-C4-N5 32°; C4-N5-O6-H20 -176°; C2-C4-C7-N8 -20°; O10-C11-N12-H21 -18°; hydrogen bond N12-H···O6 1.94 Å | 0.007 |

**CN(CNO)c1n[nH]c(S(N)(=O)=O)n1**

| conformer | shape | ΔE (eV) |
| --- | --- | --- |
| 1 | C1-N2-C3-N4 88°; N2-C3-N4-O5 -54°; C3-N4-O5-H21 -129°; C1-N2-C6-N7 13°; N8-C9-S10-N11 124° | 0.000 |
| 2 | C1-N2-C3-N4 89°; N2-C3-N4-O5 -54°; C3-N4-O5-H21 -126°; C1-N2-C6-N7 14°; N8-C9-S10-N11 -125° | 0.015 |
| 3 | C1-N2-C3-N4 -88°; N2-C3-N4-O5 55°; C3-N4-O5-H21 128°; C1-N2-C6-N7 161°; N8-C9-S10-N11 117° | 0.062 |
| 4 | C1-N2-C3-N4 135°; N2-C3-N4-O5 -54°; C3-N4-O5-H21 51°; C1-N2-C6-N7 -13°; N8-C9-S10-N11 114° | 0.124 |
| 5 | C1-N2-C3-N4 -75°; N2-C3-N4-O5 -179°; C3-N4-O5-H21 -126°; C1-N2-C6-N7 -19°; N8-C9-S10-N11 -118° | 0.136 |

**CC[C@@H]1CC[C@@H]([C@H]2CO2)CC1**

| conformer | shape | ΔE (eV) |
| --- | --- | --- |
| 1 | C1-C2-C3-C4 -174°; C5-C6-C7-C8 -143°; C2 on C3 equatorial; C7 on C6 equatorial | 0.000 |
| 2 | C1-C2-C3-C4 -175°; C5-C6-C7-C8 -18°; C2 on C3 equatorial; C7 on C6 equatorial | 0.034 |
| 3 | C1-C2-C3-C4 -65°; C5-C6-C7-C8 -19°; C2 on C3 equatorial; C7 on C6 equatorial | 0.034 |
| 4 | C1-C2-C3-C4 -174°; C5-C6-C7-C8 95°; C2 on C3 equatorial; C7 on C6 equatorial | 0.039 |
| 5 | C1-C2-C3-C4 62°; C5-C6-C7-C8 99°; C2 on C3 equatorial; C7 on C6 equatorial | 0.075 |

**COCCP(=O)(O)O**

| conformer | shape | ΔE (eV) |
| --- | --- | --- |
| 1 | C1-O2-C3-C4 175°; O2-C3-C4-P5 -59°; C3-C4-P5-O6 -58°; C4-P5-O7-H16 -45°; C4-P5-O8-H17 122°; hydrogen bond O7-H···O2 1.92 Å | 0.000 |
| 2 | C1-O2-C3-C4 178°; O2-C3-C4-P5 -58°; C3-C4-P5-O6 -173°; C4-P5-O7-H16 -142°; C4-P5-O8-H17 -34°; hydrogen bond O8-H···O2 1.86 Å | 0.013 |
| 3 | C1-O2-C3-C4 -80°; O2-C3-C4-P5 -59°; C3-C4-P5-O6 -180°; C4-P5-O7-H16 -141°; C4-P5-O8-H17 -33°; hydrogen bond O8-H···O2 1.84 Å | 0.074 |
| 4 | C1-O2-C3-C4 80°; O2-C3-C4-P5 62°; C3-C4-P5-O6 67°; C4-P5-O7-H16 -123°; C4-P5-O8-H17 42°; hydrogen bond O8-H···O2 1.89 Å | 0.081 |
| 5 | C1-O2-C3-C4 180°; O2-C3-C4-P5 180°; C3-C4-P5-O6 180°; C4-P5-O7-H16 143°; C4-P5-O8-H17 -142° | 0.147 |

**c1onnc1CS[C@H]1CC[C@H]2CCCS[C@H]2C1**

| conformer | shape | ΔE (eV) |
| --- | --- | --- |
| 1 | N4-C5-C6-S7 -125°; C5-C6-S7-C8 72°; C6-S7-C8-C9 154° | 0.000 |
| 2 | N4-C5-C6-S7 -107°; C5-C6-S7-C8 63°; C6-S7-C8-C9 80° | 0.013 |
| 3 | N4-C5-C6-S7 -69°; C5-C6-S7-C8 -55°; C6-S7-C8-C9 178° | 0.023 |
| 4 | N4-C5-C6-S7 161°; C5-C6-S7-C8 -93°; C6-S7-C8-C9 63° | 0.026 |
| 5 | N4-C5-C6-S7 -154°; C5-C6-S7-C8 84°; C6-S7-C8-C9 -63° | 0.050 |